Bond dissociation enthalpies, calculated (gas phase, 298.15 K, some bonds left out, from a machine-learned potential, ±2 kJ/mol)

Nc1ncco1:

| bond | radicals formed | bond dissociation enthalpy (kJ/mol) |
| --- | --- | --- |
| N-H | [NH]c1ncco1 + [H] | 371 |
| C-N | [NH2] + [c]1ncco1 | 482 |
| C-H | Nc1n[c]co1 + [H] | 497 |
| C-H | Nc1nc[c]o1 + [H] | 510 |

O=C(O)c1coc(F)n1:

| bond | radicals formed | bond dissociation enthalpy (kJ/mol) |
| --- | --- | --- |
| C-O | O=[C]c1coc(F)n1 + [OH] | 459 |
| C-C | O=[C]O + Fc1n[c]co1 | 465 |
| O-H | [O]C(=O)c1coc(F)n1 + [H] | 466 |
| C-H | O=C(O)c1[c]oc(F)n1 + [H] | 518 |
| C-F | O=C(O)c1co[c]n1 + [F] | 550 |

O=C(O)c1coc(S)n1:

| bond | radicals formed | bond dissociation enthalpy (kJ/mol) |
| --- | --- | --- |
| S-H | O=C(O)c1coc([S])n1 + [H] | 340 |
| C-S | O=C(O)c1co[c]n1 + [SH] | 396 |
| C-O | O=[C]c1coc(S)n1 + [OH] | 459 |
| O-H | [O]C(=O)c1coc(S)n1 + [H] | 465 |
| C-C | O=[C]O + Sc1n[c]co1 | 466 |
| C-H | O=C(O)c1[c]oc(S)n1 + [H] | 517 |

O=C(O)c1cocn1:

| bond | radicals formed | bond dissociation enthalpy (kJ/mol) |
| --- | --- | --- |
| C-O | O=[C]c1cocn1 + [OH] | 461 |
| O-H | [O]C(=O)c1cocn1 + [H] | 466 |
| C-C | O=[C]O + [c]1cocn1 | 467 |
| C-H | O=C(O)c1co[c]n1 + [H] | 503 |
| C-H | O=C(O)c1[c]ocn1 + [H] | 517 |

O=C(O)c1nc(S)co1:

| bond | radicals formed | bond dissociation enthalpy (kJ/mol) |
| --- | --- | --- |
| S-H | O=C(O)c1nc([S])co1 + [H] | 335 |
| C-S | O=C(O)c1n[c]co1 + [SH] | 391 |
| C-C | O=[C]O + Sc1co[c]n1 | 451 |
| O-H | [O]C(=O)c1nc(S)co1 + [H] | 469 |
| C-H | O=C(O)c1nc(S)[c]o1 + [H] | 517 |

O=Cc1coc(Cl)n1:

| bond | radicals formed | bond dissociation enthalpy (kJ/mol) |
| --- | --- | --- |
| C-H | O=[C]c1coc(Cl)n1 + [H] | 386 |
| C-Cl | O=Cc1co[c]n1 + [Cl] | 416 |
| C-C | [CH]=O + Clc1n[c]co1 | 436 |
| C-H | O=Cc1[c]oc(Cl)n1 + [H] | 514 |